Calculated effects of one substituent (isolated molecules, 298.15 K, from a machine-learned potential, ±0.6 kcal/mol)

Bond dissociation enthalpy:

substituent: molecule; product; bond dissociation enthalpy (kcal/mol)
acetamido: CC(=O)Nc1cscc1S; CC(=O)Nc1cs[c]c1S + [H]; 118.7
tert-butyl: CC(C)(C)c1cscc1S; CC(C)(C)c1cs[c]c1S + [H]; 117.7
cyano: N#Cc1cscc1S; N#Cc1cs[c]c1S + [H]; 119.3
aminomethyl: NCc1cscc1S; NCc1cs[c]c1S + [H]; 118.5
carbamoyl: NC(=O)c1cscc1S; NC(=O)c1cs[c]c1S + [H]; 118.8

Hydrolysis of the C(=O)-O bond with O:

substituent: molecule; product; reaction enthalpy (kcal/mol)
formyl: O=CCOC(=O)c1ccccc1; O=C(O)c1ccccc1 + O=CCO; 0.7
aminomethyl: NCCOC(=O)c1ccccc1; NCCO + O=C(O)c1ccccc1; 2.7
acetyl: CC(=O)COC(=O)c1ccccc1; CC(=O)CO + O=C(O)c1ccccc1; 0.6
dimethylamino: CN(C)COC(=O)c1ccccc1; CN(C)CO + O=C(O)c1ccccc1; 4.7
benzyl: O=C(OCCc1ccccc1)c1ccccc1; O=C(O)c1ccccc1 + OCCc1ccccc1; 4.0

Proton affinity:

substituent: molecule; product; proton affinity (kcal/mol)
tert-butyl: CC(C)(C)c1ccc2nc(N)[nH]c2c1; CC(C)(C)c1ccc2[nH+]c(N)[nH]c2c1; 234.9
methoxycarbonyl: COC(=O)c1ccc2nc(N)[nH]c2c1; COC(=O)c1ccc2[nH+]c(N)[nH]c2c1; 229.5
fluoro: Nc1nc2ccc(F)cc2[nH]1; Nc1[nH]c2cc(F)ccc2[nH+]1; 228.8
carboxy: Nc1nc2ccc(C(=O)O)cc2[nH]1; Nc1[nH]c2cc(C(=O)O)ccc2[nH+]1; 227.8
isopropyl: CC(C)c1ccc2nc(N)[nH]c2c1; CC(C)c1ccc2[nH+]c(N)[nH]c2c1; 234.5